**Bond lengths and angles, calculated (isolated molecules, atoms numbered as in the SMILES, hydrogens last)**

**Cl[C@H]1C[C@H](Cc2ccccc2)CO1**

bond	length (Å)
Cl1-C2	1.830
C2-C3	1.512
C3-C4	1.530
C4-C5	1.527
C5-C6	1.504
C6:C7	1.393
C7:C8	1.392
C8:C9	1.389
C9:C10	1.392
C10:C11	1.389
C4-C12	1.536
C12-O13	1.439
O13-C2	1.377
C11:C6	1.396

angle	value (degrees)
Cl1-C2-C3	109.3
Cl1-C2-O13	111.0
C3-C2-O13	106.1
C2-C3-C4	101.5
C3-C4-C5	114.2
C3-C4-C12	102.4
C5-C4-C12	113.2
C4-C5-C6	112.1
C5-C6-C7	121.1
C5-C6-C11	120.3
C7-C6-C11	118.6
C6-C7-C8	120.8
C7-C8-C9	120.1
C8-C9-C10	119.6

**FC(F)(F)[C@H]1C[C@H](C2CC2)CO1**

bond	length (Å)
F1-C2	1.331
C2-F3	1.341
C2-F4	1.338
C2-C5	1.517
C5-C6	1.528
C6-C7	1.530
C7-C8	1.500
C8-C9	1.502
C9-C10	1.504
C7-C11	1.521
C11-O12	1.429
O12-C5	1.415
C10-C8	1.502

angle	value (degrees)
F1-C2-F3	107.5
F1-C2-F4	107.6
F1-C2-C5	111.8
F3-C2-F4	107.3
F3-C2-C5	110.0
F4-C2-C5	112.4
C2-C5-C6	112.4
C2-C5-O12	108.3
C6-C5-O12	107.3
C5-C6-C7	103.0
C6-C7-C8	114.3
C6-C7-C11	100.8
C8-C7-C11	114.2
C7-C8-C9	119.2

**FC(F)(F)[C@H]1C[C@@H](C2CC2)CO1**

bond	length (Å)
F1-C2	1.341
C2-F3	1.337
C2-F4	1.332
C2-C5	1.516
C5-C6	1.533
C6-C7	1.531
C7-C8	1.499
C8-C9	1.502
C9-C10	1.504
C7-C11	1.520
C11-O12	1.427
O12-C5	1.416
C10-C8	1.502

angle	value (degrees)
F1-C2-F3	107.5
F1-C2-F4	107.5
F1-C2-C5	110.3
F3-C2-F4	107.5
F3-C2-C5	112.0
F4-C2-C5	111.8
C2-C5-C6	112.4
C2-C5-O12	109.1
C6-C5-O12	107.6
C5-C6-C7	102.9
C6-C7-C8	114.3
C6-C7-C11	100.6
C8-C7-C11	114.6
C7-C8-C9	119.4

**FC(F)(F)[C@H]1C[C@@H](Cc2ccccc2)CO1**

bond	length (Å)
F1-C2	1.338
C2-F3	1.341
C2-F4	1.331
C2-C5	1.516
C5-C6	1.534
C6-C7	1.530
C7-C8	1.525
C8-C9	1.505
C9:C10	1.396
C10:C11	1.390
C11:C12	1.391
C12:C13	1.390
C13:C14	1.392
C7-C15	1.519
C15-O16	1.426
O16-C5	1.416
C14:C9	1.394

angle	value (degrees)
F1-C2-F3	107.5
F1-C2-F4	107.5
F1-C2-C5	111.9
F3-C2-F4	107.6
F3-C2-C5	110.3
F4-C2-C5	111.9
C2-C5-C6	112.2
C2-C5-O16	109.1
C6-C5-O16	107.7
C5-C6-C7	102.9
C6-C7-C8	114.3
C6-C7-C15	101.0
C8-C7-C15	114.2
C7-C8-C9	112.1

**FC(F)(F)[C@H]1C[C@H](c2ccccc2)CO1**

bond	length (Å)
F1-C2	1.341
C2-F3	1.336
C2-F4	1.332
C2-C5	1.515
C5-C6	1.530
C6-C7	1.538
C7-C8	1.510
C8:C9	1.396
C9:C10	1.392
C10:C11	1.390
C11:C12	1.391
C12:C13	1.390
C7-C14	1.522
C14-O15	1.431
O15-C5	1.415
C13:C8	1.396

angle	value (degrees)
F1-C2-F3	107.5
F1-C2-F4	107.6
F1-C2-C5	110.2
F3-C2-F4	107.5
F3-C2-C5	112.0
F4-C2-C5	111.8
C2-C5-C6	112.4
C2-C5-O15	108.9
C6-C5-O15	107.5
C5-C6-C7	102.5
C6-C7-C8	112.2
C6-C7-C14	100.1
C8-C7-C14	114.5
C7-C8-C9	122.4

**FC(F)(F)[C@H]1C[C@@H](c2ccccc2)CO1**

bond	length (Å)
F1-C2	1.331
C2-F3	1.339
C2-F4	1.341
C2-C5	1.517
C5-C6	1.535
C6-C7	1.536
C7-C8	1.504
C8:C9	1.393
C9:C10	1.392
C10:C11	1.389
C11:C12	1.392
C12:C13	1.389
C7-C14	1.525
C14-O15	1.425
O15-C5	1.414
C13:C8	1.397

angle	value (degrees)
F1-C2-F3	107.5
F1-C2-F4	107.6
F1-C2-C5	111.9
F3-C2-F4	107.5
F3-C2-C5	111.9
F4-C2-C5	110.3
C2-C5-C6	112.0
C2-C5-O15	109.3
C6-C5-O15	107.7
C5-C6-C7	103.3
C6-C7-C8	115.0
C6-C7-C14	101.0
C8-C7-C14	114.8
C7-C8-C9	120.3